Computed positions (Å) and forces (kcal/mol/Å, ±0.2), distorted molecules. Atoms in the order of the SMILES, hydrogens last

**CC(=O)O/C=C/[C@H]1C[C@H]1OC(C)=O**

Energy above the relaxed shape: 147.1 kcal/mol

atom x y z Fx Fy Fz
C1 1.993 -2.391 -3.362 50.2 116.4 -62.4
C2 1.873 -2.424 -1.959 -2.4 -115.3 159.8
O3 2.126 -3.427 -1.115 -15.8 100.2 -106.8
O4 1.361 -1.317 -1.500 -21.0 73.7 55.2
C5 1.219 -1.081 -0.054 -29.4 -45.7 -1.3
C6 0.670 0.073 0.498 80.9 -66.3 -343.5
C7 0.559 0.288 1.711 -70.4 -62.5 380.7
C8 0.626 1.529 2.532 111.3 112.5 -11.8
C9 -0.688 1.014 2.308 18.4 71.0 -69.3
O10 -1.434 1.850 1.322 63.6 -46.0 40.8
C11 -2.306 1.059 0.753 -137.3 40.6 -22.9
C12 -3.020 1.977 -0.278 -4.1 -132.6 -141.0
O13 -2.904 0.093 1.199 50.5 -0.4 -6.0
H14 1.228 -2.070 -4.049 -25.1 -3.8 15.0
H15 2.432 -3.207 -3.706 38.8 -87.4 -34.2
H16 2.788 -1.506 -3.679 -35.8 -45.9 27.4
H17 1.274 -2.116 0.470 6.1 51.6 -14.9
H18 0.557 0.932 -0.178 -1.9 -8.4 -1.9
H19 0.598 -0.738 2.433 8.4 60.3 -44.5
H20 1.023 2.466 1.783 -37.7 -55.6 47.3
H21 1.225 1.743 3.539 -38.0 -29.3 -48.2
H22 -1.316 0.773 3.059 -37.6 -37.7 50.0
H23 -4.002 1.399 -0.945 63.3 34.0 61.1
H24 -2.360 2.133 -1.203 -12.3 6.2 35.7
H25 -3.346 2.847 0.096 -22.8 70.4 35.7

**C#CC/C(C)=C\c1ccc([N+](=O)[O-])cc1**

Energy above the relaxed shape: 12.8 kcal/mol

atom x y z Fx Fy Fz
C1 1.207 3.610 -1.054 -9.2 -25.8 -10.5
C2 0.987 2.475 -1.457 22.1 59.4 24.2
C3 0.830 1.119 -1.875 -53.3 -19.4 -31.0
C4 -0.734 0.759 -1.879 62.0 -15.3 30.0
C5 -1.511 1.279 -3.002 27.5 22.7 -19.8
C6 -1.233 -0.040 -0.917 2.7 10.0 -7.3
C7 -0.573 -0.607 0.286 -29.3 -4.8 -38.1
C8 0.311 0.119 1.039 17.3 -10.6 31.6
C9 0.870 -0.456 2.175 -4.0 -24.1 -0.3
C10 0.547 -1.797 2.507 11.8 59.9 1.9
N11 1.160 -2.337 3.707 -62.8 -110.7 -35.2
O12 1.936 -1.746 4.337 62.4 68.3 45.1
O13 0.838 -3.527 3.977 -0.6 25.2 -8.8
C14 -0.376 -2.496 1.780 -8.5 -27.8 -12.0
C15 -0.935 -1.905 0.650 26.0 13.2 27.8
H16 1.354 4.622 -0.723 -1.5 -10.4 -3.3
H17 1.362 0.426 -1.245 5.0 -3.6 4.2
H18 1.189 1.013 -2.920 -2.9 -0.8 12.9
H19 -1.056 0.942 -3.951 -9.7 -1.5 6.1
H20 -2.526 0.988 -2.914 -22.3 -2.8 -4.6
H21 -1.402 2.381 -3.034 -7.8 -9.6 1.9
H22 -2.270 -0.291 -1.056 -8.8 -5.8 4.4
H23 0.566 1.119 0.801 1.5 17.2 -5.7
H24 1.554 0.092 2.795 3.4 1.5 3.4
H25 -0.596 -3.531 2.043 -0.5 9.9 -0.1
H26 -1.610 -2.448 0.064 -20.4 -14.5 -16.9

**CC#C\C=C/C=C/C=C/[C@H]1CO1**

Energy above the relaxed shape: 29.6 kcal/mol

atom x y z Fx Fy Fz
C1 -4.723 1.037 -1.985 0.8 0.2 -0.1
C2 -4.048 1.105 -0.694 -0.1 -0.4 -0.5
C3 -3.486 1.156 0.376 -22.8 5.5 -9.4
C4 -2.851 1.224 1.647 -114.8 28.3 -47.5
C5 -1.652 0.827 1.675 128.3 3.9 213.3
C6 -0.685 0.326 0.868 21.5 -25.2 -81.4
C7 0.588 -0.042 1.122 -2.8 2.7 8.3
C8 1.483 -0.561 0.115 -2.8 0.8 -0.8
C9 2.754 -0.917 0.355 0.4 0.2 0.9
C10 3.656 -1.420 -0.688 -0.7 -0.4 -0.9
C11 5.106 -1.226 -0.598 0.7 0.3 0.0
O12 4.529 -2.495 -0.305 -0.1 0.1 0.1
H13 -4.431 0.139 -2.525 -0.1 -0.3 -0.4
H14 -5.803 1.020 -1.853 -0.2 -0.1 0.1
H15 -4.470 1.899 -2.598 0.0 0.1 -0.3
H16 -3.442 1.607 2.468 8.7 -2.5 2.6
H17 -1.185 0.937 2.883 -26.3 -7.2 -73.0
H18 -1.077 0.235 -0.139 11.1 -6.5 -12.7
H19 0.975 0.051 2.132 -0.5 0.4 0.9
H20 1.089 -0.656 -0.892 -0.1 0.0 -0.2
H21 3.167 -0.844 1.356 0.1 0.0 0.3
H22 3.222 -1.538 -1.675 0.2 0.0 0.2
H23 5.510 -0.698 0.257 0.1 -0.1 0.0
H24 5.693 -1.184 -1.507 -0.4 -0.1 0.3